Reaction enthalpies from bond strengths (calculated, gas phase, 298.15 K, bond dissociation enthalpies in kJ/mol, from a machine-learned potential, ±2 kJ/mol):

C=CC1COC(C)C1 + CCl → C=CC1COC(CC)C1 + Cl: ΔH -31.4 kJ/mol
  broken: C-H in C=CC1COC(C)C1 429.0, C-Cl in CCl 349.7
  formed: C-C in C=CC1COC(CC)C1 379.0, H-Cl in Cl 431.1